Calculated tautomers (gas phase, 298.15 K, ±1.5 to 4 kJ/mol)

| tautomer A | tautomer B | ΔH (A to B) (kJ/mol) | ΔG (A to B) (kJ/mol) |
| --- | --- | --- | --- |
| O=C(OC1CCCNCC1)C1CCCNC1 | OC(OC1CCCNCC1)=C1CCCNC1 | 121 | 118 |
| O=[N+]([O-])C(=S)Cc1ccncc1 | O=[N+]([O-])C(S)=Cc1ccncc1 | -16 | -15 |
| O=[N+]([O-])C(=S)Cc1ccncc1 | O=[N+]([O-])C(=S)C=C1C=CNC=C1 | 15 | 17 |
| CC(=O)Nc1cccnc1O | CC(O)=Nc1ccc[nH]c1=O | 30 | 35 |
| CC(=O)Nc1cccnc1O | CC(O)=Nc1cccnc1O | 50 | 53 |
| CC(=O)Nc1cccnc1O | C=C(O)Nc1ccc[nH]c1=O | 92 | 95 |
| CC(=O)Nc1cccnc1O | C=C(O)Nc1cccnc1O | 106 | 108 |
| CC(c1ccccc1)c1ccnc(OC2CCCC2)n1 | CC(=C1C=CN=C(OC2CCCC2)N1)c1ccccc1 | 55 | 51 |
| CC(c1ccccc1)c1ccnc(OC2CCCC2)n1 | CC(=C1C=CNC(OC2CCCC2)=N1)c1ccccc1 | 59 | 57 |
| CC(=O)NC(C)CCl | CC(O)=NC(C)CCl | 54 | 55 |
| CC(=O)NC(C)CCl | C=C(O)NC(C)CCl | 107 | 110 |
| CNC(O)Cc1cc2nn[nH]c2cn1 | CNC(O)C=c1cc2c(cn1)=NNN2 | 175 | 174 |
| CNC(O)Cc1cc2nn[nH]c2cn1 | CNC(O)Cc1cc2nnnc-2c[nH]1 | 36 | 36 |
| CNC(O)Cc1cc2nn[nH]c2cn1 | CNC(O)Cc1cc2[nH]nnc2cn1 | -7 | -7 |
| CNC(O)Cc1cc2nn[nH]c2cn1 | CNC(O)Cc1cc2n[nH]nc2cn1 | -2 | -2 |
| NCc1cnc(Cc2ccccc2)cn1 | NCC1=CNC(=Cc2ccccc2)C=N1 | 68 | 69 |
| N#CCC(N)C[N+](=O)[O-] | N#CCC(N)C=[N+]([O-])O | 48 | 48 |